## Computed conformers (isolated molecules, atoms numbered as in the SMILES, hydrogens last, ±0.1 kcal/mol)

### O=C(O)c1ccccc1C(F)(F)F

conformer	shape	ΔE (kcal/mol)
1	O1-C2-O3-H14 -4°; O1-C2-C4-C5 -37°; C8-C9-C10-F11 -101°	0.00
2	O1-C2-O3-H14 -179°; O1-C2-C4-C5 42°; C8-C9-C10-F11 -134°	3.34
3	O1-C2-O3-H14 174°; O1-C2-C4-C5 122°; C8-C9-C10-F11 -100°	4.94

18
O=C(O)c1ccccc1C(F)(F)F conformer 1, 0.00 kcal/mol
O 2.132 0.437 2.114
C 1.050 0.029 1.780
O 0.250 -0.679 2.589
C 0.431 0.330 0.454
C 0.667 1.615 -0.028
C 0.111 2.039 -1.227
C -0.672 1.166 -1.968
C -0.883 -0.131 -1.515
C -0.341 -0.558 -0.307
C -0.570 -1.994 0.096
F -1.540 -2.126 1.002
F -0.930 -2.736 -0.960
F 0.537 -2.553 0.595
H 0.743 -0.817 3.408
H 1.290 2.274 0.558
H 0.294 3.043 -1.580
H -1.106 1.482 -2.905
H -1.461 -0.822 -2.108

18
O=C(O)c1ccccc1C(F)(F)F conformer 2, 3.34 kcal/mol
O -0.051 2.393 -1.954
C 0.026 1.990 -0.828
O 0.027 2.849 0.205
C 0.214 0.526 -0.527
C 1.134 -0.127 -1.346
C 1.415 -1.474 -1.169
C 0.757 -2.195 -0.182
C -0.187 -1.566 0.619
C -0.458 -0.212 0.457
C -1.499 0.416 1.342
F -2.340 1.191 0.660
F -2.223 -0.489 1.994
F -0.927 1.200 2.288
H 0.115 2.387 1.045
H 1.620 0.444 -2.123
H 2.141 -1.959 -1.805
H 0.964 -3.245 -0.041
H -0.725 -2.128 1.366

18
O=C(O)c1ccccc1C(F)(F)F conformer 3, 4.94 kcal/mol
O 1.902 -0.385 2.120
C 1.461 0.491 1.438
O 2.001 1.730 1.461
C 0.254 0.340 0.558
C -0.819 1.205 0.762
C -1.996 1.059 0.037
C -2.100 0.052 -0.911
C -1.028 -0.805 -1.134
C 0.145 -0.670 -0.404
C 1.290 -1.611 -0.689
F 1.369 -2.596 0.201
F 2.462 -0.968 -0.697
F 1.151 -2.181 -1.893
H 1.580 2.277 0.791
H -0.740 1.979 1.514
H -2.825 1.728 0.215
H -3.008 -0.067 -1.483
H -1.098 -1.576 -1.886

### O=C(O)c1ccccc1C1CC1

conformer	shape	ΔE (kcal/mol)
1	O1-C2-O3-H13 1°; O1-C2-C4-C5 -160°; C8-C9-C10-C11 -102°	0.00
2	O1-C2-O3-H13 1°; O1-C2-C4-C5 24°; C8-C9-C10-C11 -108°	0.90
3	O1-C2-O3-H13 -179°; O1-C2-C4-C5 22°; C8-C9-C10-C11 95°	3.26
4	O1-C2-O3-H13 -2°; O1-C2-C4-C5 136°; C8-C9-C10-C11 154°	3.92

### O=C(O)c1ccccc1[N+](=O)[O-]

conformer	shape	ΔE (kcal/mol)
1	O1-C2-O3-H13 -6°; O1-C2-C4-C5 -45°; C8-C9-N10-O11 141°	0.00
2	O1-C2-O3-H13 -178°; O1-C2-C4-C5 -27°; C8-C9-N10-O11 -135°; hydrogen bond O3-H···O11 1.70 Å	3.18
3	O1-C2-O3-H13 -173°; O1-C2-C4-C5 -93°; C8-C9-N10-O11 -159°	4.90

17
O=C(O)c1ccccc1[N+](=O)[O-] conformer 1, 0.00 kcal/mol
O 0.568 2.706 -1.181
C 0.455 1.996 -0.219
O 0.667 2.403 1.042
C -0.039 0.589 -0.279
C -1.162 0.337 -1.060
C -1.722 -0.934 -1.104
C -1.166 -1.969 -0.362
C -0.039 -1.739 0.416
C 0.512 -0.470 0.437
N 1.767 -0.295 1.175
O 2.604 0.443 0.678
O 1.903 -0.929 2.210
H 1.007 3.305 0.991
H -1.590 1.153 -1.624
H -2.595 -1.113 -1.715
H -1.599 -2.958 -0.395
H 0.429 -2.525 0.989

17
O=C(O)c1ccccc1[N+](=O)[O-] conformer 2, 3.18 kcal/mol
O -0.495 -0.879 2.910
C -0.647 0.006 2.112
O -1.302 1.115 2.431
C -0.026 -0.125 0.732
C 1.116 -0.932 0.710
C 1.799 -1.211 -0.463
C 1.329 -0.720 -1.675
C 0.178 0.049 -1.697
C -0.469 0.355 -0.506
N -1.656 1.206 -0.682
O -1.817 2.160 0.082
O -2.387 0.958 -1.619
H -1.366 1.708 1.663
H 1.442 -1.346 1.652
H 2.688 -1.824 -0.430
H 1.844 -0.942 -2.598
H -0.231 0.423 -2.623

17
O=C(O)c1ccccc1[N+](=O)[O-] conformer 3, 4.90 kcal/mol
O -0.834 -2.589 1.150
C -1.194 -1.719 0.416
O -2.361 -1.799 -0.252
C -0.455 -0.413 0.288
C -0.860 0.646 1.098
C -0.152 1.842 1.105
C 0.977 1.994 0.308
C 1.399 0.949 -0.502
C 0.672 -0.231 -0.504
N 1.109 -1.308 -1.400
O 0.274 -2.151 -1.697
O 2.259 -1.280 -1.802
H -2.431 -1.064 -0.869
H -1.722 0.519 1.738
H -0.479 2.652 1.741
H 1.528 2.922 0.314
H 2.271 1.029 -1.131

### O=Cc1ccccc1C(=O)O

conformer	shape	ΔE (kcal/mol)
1	O1-C2-C3-C4 -17°; C7-C8-C9-O10 158°; C8-C9-O11-H17 178°	0.00
2	O1-C2-C3-C4 -15°; C7-C8-C9-O10 -25°; C8-C9-O11-H17 -179°	0.99
3	O1-C2-C3-C4 -179°; C7-C8-C9-O10 0°; C8-C9-O11-H17 -1°; hydrogen bond O11-H···O1 1.59 Å	1.08
4	O1-C2-C3-C4 -158°; C7-C8-C9-O10 52°; C8-C9-O11-H17 -178°	2.51
5	O1-C2-C3-C4 157°; C7-C8-C9-O10 116°; C8-C9-O11-H17 178°	3.17

17
O=Cc1ccccc1C(=O)O conformer 1, 0.00 kcal/mol
O -2.833 0.779 -1.476
C -1.998 0.981 -0.623
C -0.822 0.073 -0.447
C -0.909 -1.188 -1.035
C 0.103 -2.122 -0.870
C 1.217 -1.807 -0.099
C 1.317 -0.556 0.496
C 0.310 0.393 0.320
C 0.493 1.752 0.896
O -0.072 2.751 0.525
O 1.399 1.771 1.893
H -2.091 1.820 0.073
H -1.792 -1.414 -1.616
H 0.021 -3.095 -1.332
H 2.008 -2.530 0.038
H 2.182 -0.302 1.089
H 1.467 2.694 2.169

17
O=Cc1ccccc1C(=O)O conformer 2, 0.99 kcal/mol
O -0.049 -2.786 -1.537
C 0.520 -1.970 -0.847
C -0.096 -0.651 -0.511
C -1.197 -0.267 -1.279
C -1.796 0.971 -1.100
C -1.288 1.855 -0.153
C -0.193 1.490 0.615
C 0.403 0.238 0.455
C 1.533 -0.043 1.387
O 2.202 0.811 1.908
O 1.715 -1.354 1.644
H 1.529 -2.163 -0.469
H -1.559 -0.961 -2.023
H -2.648 1.249 -1.702
H -1.744 2.824 -0.012
H 0.216 2.160 1.356
H 2.451 -1.402 2.267

17
O=Cc1ccccc1C(=O)O conformer 3, 1.08 kcal/mol
O 1.752 -2.393 -0.162
C 0.671 -2.007 -0.564
C 0.015 -0.708 -0.316
C -1.240 -0.626 -0.932
C -2.038 0.502 -0.829
C -1.575 1.581 -0.093
C -0.331 1.519 0.524
C 0.489 0.396 0.435
C 1.806 0.563 1.187
O 2.029 1.597 1.764
O 2.690 -0.419 1.197
H 0.072 -2.680 -1.194
H -1.590 -1.477 -1.503
H -3.002 0.534 -1.315
H -2.176 2.473 0.006
H 0.041 2.353 1.099
H 2.388 -1.209 0.696

17
O=Cc1ccccc1C(=O)O conformer 4, 2.51 kcal/mol
O 1.111 -1.869 -1.848
C 0.030 -1.340 -1.736
C -0.357 -0.458 -0.611
C -1.717 -0.293 -0.360
C -2.152 0.408 0.759
C -1.219 0.944 1.636
C 0.143 0.794 1.388
C 0.580 0.111 0.260
C 2.056 0.054 0.031
O 2.850 -0.313 0.856
O 2.403 0.556 -1.164
H -0.773 -1.529 -2.469
H -2.435 -0.738 -1.037
H -3.209 0.523 0.950
H -1.547 1.482 2.514
H 0.874 1.212 2.064
H 3.361 0.453 -1.234